# Conformers of N#CCCC(=O)/N=C/c1ccc(C(F)(F)F)cc1 (calculated, isolated molecules, atoms numbered as in the SMILES, hydrogens last, ±0.4 kJ/mol)

| conformer | shape | ΔE (kJ/mol) |
| --- | --- | --- |
| 1 | C2-C3-C4-C5 179°; C3-C4-C5-O6 4°; C4-C5-N7-C8 141°; N7-C8-C9-C10 180°; C11-C12-C13-F14 96° | 0.00 |
| 2 | C2-C3-C4-C5 69°; C3-C4-C5-O6 19°; C4-C5-N7-C8 136°; N7-C8-C9-C10 -2°; C11-C12-C13-F14 -63° | 0.57 |
| 3 | C2-C3-C4-C5 69°; C3-C4-C5-O6 19°; C4-C5-N7-C8 139°; N7-C8-C9-C10 0°; C11-C12-C13-F14 80° | 0.60 |
| 4 | C2-C3-C4-C5 -56°; C3-C4-C5-O6 145°; C4-C5-N7-C8 127°; N7-C8-C9-C10 -5°; C11-C12-C13-F14 103° | 2.44 |
| 5 | C2-C3-C4-C5 180°; C3-C4-C5-O6 0°; C4-C5-N7-C8 179°; N7-C8-C9-C10 0°; C11-C12-C13-F14 -30° | 3.05 |